## Calculated electron affinities of radicals (gas phase, 298.15 K, from a machine-learned potential, ±0.5 kcal/mol)

| radical | anion | electron affinity (kcal/mol) |
| --- | --- | --- |
| NCC1CC([O])CO1 | NCC1CC([O-])CO1 | 56.0 |